Geometry and vibrations, computed (gas phase, Å, at the energy minimum):

CO[C@H]1CCCC[C@H]2[C@H](/C=C/c3ccnnc3)S[C@H]3CCC[C@@]23C1, C20H28N2OS

Vibrational wavenumbers, cm⁻¹: 12, 23, 30, 46, 66, 78, 86, 108, 119, 161, 182, 191, 203, 223, 241, 242, 254, 275, 301, 314, 320, 331, 349, 378, 388, 394, 447, 453, 469, 499, 516, 533, 559, 595, 607, 651, 662, 679, 742, 753, 767, 784, 795, 808, 837, 845, 862, 867, 872, 890, 898, 904, 924, 934, 944, 969, 988, 995, 999, 1008, 1014, 1032, 1046, 1057, 1068, 1071, 1085, 1104, 1113, 1121, 1135, 1143, 1147, 1149, 1158, 1178, 1185, 1189, 1190, 1203, 1215, 1225, 1231, 1251, 1256, 1270, 1274, 1281, 1286, 1294, 1303, 1318, 1328, 1332, 1343, 1345, 1352, 1355, 1367, 1373, 1380, 1385, 1395, 1399, 1401, 1409, 1422, 1478, 1482, 1485, 1489, 1491, 1493, 1496, 1497, 1510, 1514, 1514, 1518, 1588, 1628, 1700, 2974, 2997, 3010, 3024, 3030, 3035, 3040, 3043, 3048, 3051, 3054, 3060, 3062, 3066, 3068, 3076, 3083, 3087, 3088, 3092, 3104, 3114, 3136, 3143, 3151, 3182, 3189, 3198
Zero-point energy: 1188.1 kJ/mol
Entropy at 298.15 K (vibrations below 60 cm^-1 counted as 60): 648.1 J/(mol K)
Rotational constants (GHz): 0.370, 0.114, 0.098

52
CO[C@H]1CCCC[C@H]2[C@H](/C=C/c3ccnnc3)S[C@H]3CCC[C@@]23C1 C20H28N2OS
H 0.0419 0.6946 -3.3791
C 2.5223 -1.7177 -0.5006
H 5.1791 -3.4691 -1.3201
H -0.3492 4.4112 0.4624
H -2.2147 -0.0722 0.8255
N -1.3939 6.1475 0.4670
C -0.2228 -0.2457 -0.0362
C 1.1481 -2.3683 -0.3965
C -1.6023 -3.0600 1.7019
H 0.6989 0.3123 0.1381
H 0.7844 -2.5472 -1.4108
H 2.4565 0.4441 -0.6397
C -1.2444 -2.5856 0.2850
C -0.2888 -2.9494 2.4696
H 1.3775 -1.5570 2.1499
C -3.6786 6.0379 0.6181
H -1.5062 0.5718 -1.5651
C -2.4702 3.9900 0.6469
C -1.3467 4.8242 0.5265
C 2.6292 -0.4092 -1.2969
O 3.3163 -2.7270 -1.1269
C -0.6314 -0.0809 -1.5056
H 0.3711 -3.7858 2.2216
H -0.9422 -1.0446 -1.9172
H -0.4148 -2.9300 3.5508
H 2.3382 0.2094 -3.3257
C 0.3183 -1.6627 1.9211
C -1.2667 1.8276 0.9176
H 1.5282 -1.2808 -2.9479
C 4.6919 -2.6224 -0.8449
C 1.7517 -0.2876 -2.5516
H 0.7228 1.5087 -1.9893
C -3.6860 4.6469 0.6816
H 1.3153 -3.3605 0.0293
H -4.5996 6.6036 0.6490
H -0.3149 2.3303 1.0572
H -4.6175 4.1033 0.7646
H -3.3302 1.9999 0.6239
C 0.4627 0.5217 -2.3861
H 3.6753 -0.3256 -1.5939
H 2.9247 -1.5424 0.5066
N -2.5751 6.7710 0.5194
C 0.0299 -1.6905 0.4011
C -2.3886 2.5309 0.7211
H 4.8751 -2.6613 0.2336
H -1.0210 -3.4422 -0.3516
H -2.3369 -2.3925 2.1526
S -0.5454 -0.1875 2.5853
C -1.2146 0.3427 0.9702
H -2.0159 -4.0669 1.7120
H -2.0722 -2.0550 -0.1853
H 5.1314 -1.7020 -1.2386

CO[C@H]1CCCC[C@H]2[C@@H](/C=C/c3ccnnc3)S[C@H]3CCC[C@]23C1, C20H28N2OS

Vibrational wavenumbers, cm⁻¹: 19, 30, 36, 84, 96, 102, 120, 132, 155, 166, 180, 196, 206, 215, 242, 242, 253, 281, 286, 301, 321, 329, 343, 376, 380, 409, 436, 460, 467, 494, 510, 519, 574, 590, 622, 650, 674, 677, 712, 741, 763, 769, 784, 815, 831, 846, 856, 869, 882, 895, 900, 905, 913, 942, 953, 988, 989, 1000, 1002, 1005, 1009, 1017, 1034, 1044, 1059, 1070, 1082, 1103, 1114, 1117, 1131, 1137, 1145, 1158, 1185, 1186, 1187, 1197, 1204, 1216, 1224, 1227, 1243, 1250, 1262, 1263, 1278, 1295, 1297, 1313, 1316, 1322, 1324, 1337, 1349, 1353, 1362, 1371, 1379, 1382, 1391, 1400, 1406, 1410, 1416, 1422, 1431, 1479, 1483, 1485, 1486, 1489, 1500, 1502, 1503, 1509, 1515, 1523, 1526, 1589, 1629, 1699, 2959, 2997, 3001, 3009, 3022, 3032, 3038, 3043, 3044, 3045, 3062, 3063, 3064, 3065, 3073, 3082, 3086, 3089, 3102, 3118, 3123, 3133, 3140, 3147, 3181, 3186, 3197, 3203
Zero-point energy: 1191.3 kJ/mol
Entropy at 298.15 K (vibrations below 60 cm^-1 counted as 60): 632.2 J/(mol K)
Rotational constants (GHz): 0.369, 0.149, 0.125

52
CO[C@H]1CCCC[C@H]2[C@@H](/C=C/c3ccnnc3)S[C@H]3CCC[C@]23C1 C20H28N2OS
C 1.3165 0.5399 1.4519
C -0.9793 -1.5482 -0.9316
H 1.1217 -1.3104 -0.7961
C 1.4487 0.6178 5.1742
N 0.3503 -1.8853 4.8819
H -0.9425 -2.6137 -1.1964
H 1.8894 2.3781 0.5785
H 3.1971 0.2472 -3.9945
H -2.1738 -0.8589 -2.5755
N 0.5750 -1.4148 6.1148
H -1.0173 0.7493 0.7302
H 2.1076 1.7801 -2.5251
H 0.4973 2.4864 -1.2267
H -3.9134 0.3452 -1.3334
H 0.9344 -0.4528 1.2561
H 0.5138 -1.5616 -2.4027
C -1.8436 -2.4143 1.0905
H 0.6149 -0.8636 -4.5807
H -3.1585 -0.0300 0.1955
H 1.1599 0.7071 -5.1186
S 2.9879 0.6171 -0.6795
C 2.0509 0.7333 -2.2104
C 0.3412 -0.9898 -1.4890
H 0.0024 1.8626 -3.4279
H -0.9441 2.4870 0.6151
C 0.5684 0.4901 -1.8587
C 1.1101 -0.2063 6.2454
H 1.8926 1.9514 2.8944
C -0.9536 1.5706 0.0201
C 0.6611 -1.1432 3.8294
H -3.0345 -1.8254 -1.4251
C 0.0009 0.7828 -3.2627
H 0.4440 -1.6037 2.8750
C -2.3024 -1.0179 -1.5047
C 0.3722 1.5157 -0.7336
C 1.0029 0.0932 -4.2337
C -2.2009 1.5436 -0.8738
H -2.8872 -2.1715 0.8778
H -1.6404 -3.4309 0.7399
H 2.4964 -1.1487 -3.1867
H -2.9038 2.2992 -0.5191
H 1.2683 0.1129 7.2664
C 1.2191 0.1461 3.8955
O -0.9525 -1.4940 0.4935
C -2.9435 0.2078 -0.8492
C 2.3281 -0.1036 -3.4420
H 1.8749 1.5971 5.3450
H -1.9526 1.8265 -1.8983
H -1.0141 0.4349 -3.4245
H -1.6854 -2.3689 2.1649
C 1.5837 1.3830 0.2538
C 1.5122 0.9513 2.7105

CO[C@H]1CCCC[C@H]2CO[C@@H]([C@H](O)OC(=O)c3nnon3)CN[C@@H]21, C14H22N4O6

Vibrational wavenumbers, cm⁻¹: 21, 26, 31, 51, 61, 69, 93, 99, 104, 136, 155, 174, 190, 223, 225, 237, 250, 259, 298, 300, 318, 343, 360, 364, 398, 415, 440, 454, 491, 504, 515, 532, 559, 592, 606, 609, 630, 657, 682, 703, 784, 808, 812, 823, 851, 865, 877, 892, 898, 923, 957, 966, 990, 997, 1006, 1022, 1040, 1047, 1076, 1089, 1093, 1097, 1127, 1133, 1144, 1151, 1158, 1172, 1182, 1188, 1199, 1213, 1222, 1232, 1241, 1258, 1267, 1278, 1307, 1307, 1316, 1328, 1336, 1360, 1365, 1375, 1379, 1391, 1396, 1401, 1405, 1408, 1411, 1416, 1427, 1436, 1472, 1478, 1485, 1488, 1490, 1493, 1498, 1504, 1507, 1518, 1519, 1523, 1558, 1795, 2937, 2994, 3002, 3002, 3010, 3015, 3028, 3032, 3036, 3047, 3054, 3061, 3066, 3072, 3078, 3081, 3089, 3096, 3105, 3135, 3535, 3799
Zero-point energy: 1002.6 kJ/mol
Entropy at 298.15 K (vibrations below 60 cm^-1 counted as 60): 651.1 J/(mol K)
Rotational constants (GHz): 0.404, 0.121, 0.104

46
CO[C@H]1CCCC[C@H]2CO[C@@H]([C@H](O)OC(=O)c3nnon3)CN[C@@H]21 C14H22N4O6
O 0.8662 -3.2212 4.7368
C -1.9128 1.0918 2.8298
H -0.3423 -2.8240 -0.8615
H 2.1163 -1.6900 -4.1390
H 1.1156 -1.9405 -0.4822
H 0.4588 0.8954 1.4370
N -0.1065 1.7321 -0.4399
H -2.2977 2.1240 1.0428
C 0.8206 -0.0568 -3.6341
C -1.2489 -0.8558 0.3118
H 1.2546 0.4378 -4.5041
H 2.7601 3.4226 -3.2669
H 0.5548 2.4657 -0.6583
C -0.2340 1.6255 1.0034
H -1.8496 -1.7630 0.2503
H -0.2101 1.6378 -2.8341
H 1.9576 2.3985 -4.4666
C 0.3913 0.5369 -1.1260
O 1.8027 1.8405 -2.4633
N -0.4583 -2.1949 6.0855
O -1.0834 -0.0323 3.2546
C 1.6643 -1.2645 -3.2417
C -0.5300 -0.6909 -1.0313
C -1.2864 -0.4171 4.5040
H -0.0093 -2.5881 -3.2327
N 0.3292 -3.1632 6.0413
C 1.8720 2.8292 -3.4661
H 1.3657 0.2420 -0.7044
C -1.6745 1.2804 1.3430
O -2.1750 0.1668 0.6361
H 1.4163 -3.2558 -2.4690
H 2.4901 -0.9530 -2.5970
C 0.2820 -1.9891 -1.1903
H -2.9435 0.7944 3.0211
N 0.3401 -2.2195 4.0153
C 0.6449 1.0071 -2.5605
O -1.5586 2.2410 3.5045
H -0.5239 -1.0079 1.1142
H 0.9902 3.4764 -3.4392
C 0.8253 -2.3429 -2.5691
C -0.4582 -1.6057 4.8384
H -0.0104 2.5873 1.4625
H -1.3050 -0.6228 -1.8013
O -2.0300 0.0982 5.2982
H -0.1669 -0.4010 -3.9525
H -1.9033 2.1689 4.4005

CO[C@H]1CCCCC[C@H]1NC(=O)[C@H]1CC[C@H](P(C)C)N1, C15H29N2O2P

Vibrational wavenumbers, cm⁻¹: 12, 16, 36, 40, 52, 56, 72, 83, 95, 127, 156, 165, 181, 197, 208, 213, 230, 234, 263, 265, 294, 303, 309, 335, 366, 390, 404, 462, 505, 532, 536, 560, 603, 636, 691, 692, 715, 733, 755, 763, 799, 810, 826, 837, 852, 861, 875, 894, 907, 912, 943, 948, 964, 967, 972, 986, 1033, 1035, 1038, 1052, 1070, 1084, 1102, 1121, 1132, 1142, 1159, 1164, 1183, 1193, 1196, 1204, 1229, 1232, 1243, 1249, 1255, 1287, 1289, 1299, 1302, 1312, 1316, 1329, 1342, 1347, 1353, 1355, 1364, 1374, 1378, 1387, 1401, 1408, 1425, 1458, 1466, 1468, 1477, 1479, 1480, 1488, 1494, 1495, 1496, 1503, 1518, 1519, 1520, 1528, 1547, 1726, 2970, 2992, 3000, 3024, 3026, 3030, 3033, 3038, 3042, 3045, 3052, 3064, 3068, 3073, 3074, 3084, 3086, 3090, 3092, 3102, 3102, 3112, 3113, 3129, 3129, 3133, 3134, 3491, 3585
Zero-point energy: 1146.0 kJ/mol
Entropy at 298.15 K (vibrations below 60 cm^-1 counted as 60): 659.2 J/(mol K)
Rotational constants (GHz): 0.474, 0.173, 0.151

49
CO[C@H]1CCCCC[C@H]1NC(=O)[C@H]1CC[C@H](P(C)C)N1 C15H29N2O2P
N -2.3152 -1.0765 0.8162
H -1.1030 0.0082 2.1129
C -1.4906 -2.2937 0.8218
H 1.4412 1.2528 0.1559
H 2.1321 -0.2418 0.7723
P -3.3784 0.7896 2.4957
C -2.7773 1.3426 4.1406
C 3.3536 -0.1258 -3.0438
H 0.0068 2.3411 -3.8936
H -3.3163 2.2433 4.4319
H -3.3323 3.0564 1.6231
H -1.4455 2.4826 -2.8873
H -1.4957 -1.4326 4.0234
C 4.0240 -0.1629 -1.6452
H 3.3913 1.8007 -1.0322
H 1.7788 -1.3705 -1.3394
C -2.0877 -0.4755 2.1388
H -2.8171 1.8818 0.4084
C -1.3959 -2.7830 2.2870
N -0.0227 -0.9019 -0.5096
H -3.0685 -1.9274 3.3951
H 3.0928 -1.1404 -3.3540
H 4.0915 0.8470 0.2418
H -1.1599 1.0012 -3.8269
C 3.4213 0.7931 -0.6170
C -0.6832 1.7963 -3.2452
H 2.3263 1.7634 -2.7876
C 2.0278 0.3752 -0.1219
H -0.3535 -2.9423 2.5527
C 2.1136 0.7613 -3.1622
H -0.8354 -0.3049 -0.5395
C -2.7352 2.1603 1.4581
H -1.9159 -3.7286 2.4210
O 0.8323 -2.7818 0.4306
C -0.1025 -2.0154 0.2401
C 0.8863 0.2300 -2.4226
H 3.9883 -1.1768 -1.2431
H -3.2932 -1.3384 0.7513
H -2.9800 0.5753 4.8859
H 4.0800 0.2295 -3.7752
H 1.8677 0.8733 -4.2193
H -1.6905 2.3817 1.6838
O -0.0345 1.2685 -2.1101
C -2.0476 -1.6582 3.1124
H 0.3711 -0.5064 -3.0551
C 1.2177 -0.4643 -1.1111
H -1.9408 -3.0426 0.1698
H -1.7078 1.5601 4.1305
H 5.0817 0.0764 -1.7591

CO[C@H]1CCCCC[C@H]1NC(=O)[C@@H]1CC[C@@H](P(C)C)N1, C15H29N2O2P

Vibrational wavenumbers, cm⁻¹: 21, 34, 46, 54, 60, 75, 80, 90, 110, 127, 139, 176, 192, 202, 208, 229, 240, 250, 263, 268, 292, 306, 310, 330, 355, 386, 388, 459, 521, 534, 545, 554, 628, 651, 672, 690, 692, 732, 744, 786, 791, 816, 826, 836, 853, 862, 876, 894, 907, 914, 945, 947, 967, 969, 975, 978, 1026, 1032, 1035, 1046, 1073, 1077, 1084, 1119, 1131, 1140, 1152, 1168, 1178, 1183, 1195, 1213, 1228, 1239, 1245, 1256, 1265, 1276, 1282, 1305, 1311, 1315, 1318, 1329, 1336, 1345, 1354, 1363, 1373, 1382, 1386, 1396, 1403, 1416, 1418, 1456, 1465, 1467, 1475, 1477, 1482, 1489, 1493, 1495, 1495, 1502, 1511, 1514, 1517, 1522, 1551, 1728, 2994, 3000, 3003, 3023, 3025, 3027, 3029, 3034, 3037, 3038, 3045, 3056, 3059, 3062, 3073, 3076, 3080, 3084, 3084, 3090, 3100, 3111, 3115, 3118, 3128, 3129, 3135, 3484, 3574
Zero-point energy: 1146.2 kJ/mol
Entropy at 298.15 K (vibrations below 60 cm^-1 counted as 60): 652.3 J/(mol K)
Rotational constants (GHz): 0.477, 0.199, 0.169

49
CO[C@H]1CCCCC[C@H]1NC(=O)[C@@H]1CC[C@@H](P(C)C)N1 C15H29N2O2P
C 1.4059 -1.8316 1.8007
H 0.5065 3.9919 0.1152
C -1.5292 -1.3063 2.5908
C 1.1093 -2.6173 3.0796
O -0.9945 -0.8557 0.2407
H 1.9457 -3.2837 3.2933
H -0.4417 -3.6871 4.0927
H 0.5773 3.7785 -2.8585
H 1.5935 -0.0084 -0.1305
H -2.0224 0.9536 -3.2056
C -2.3243 -0.6519 -0.1766
H -1.2905 -2.9731 1.2803
C -0.1722 -3.4536 3.0604
H 1.0748 -1.9100 3.9120
C -1.3682 -2.8091 2.3562
O 0.9453 2.3491 1.8109
C 1.3541 1.7203 0.8442
C 1.1019 3.6853 -0.7411
P 0.3615 1.0917 -3.8007
H -2.5851 -1.0396 2.5261
H -3.0194 -1.3364 0.3163
C 0.7535 -0.4511 1.7880
H -2.2736 -3.3254 2.6782
H 0.0736 -1.2655 -4.3035
H 1.1056 -2.3969 0.9144
H 0.9412 0.0350 2.7477
H -0.3140 -0.9439 -2.5958
H -2.3577 -0.8366 -1.2483
C 0.4994 1.7554 -2.0881
C 0.3647 -0.7038 -3.4162
H 2.5277 1.8426 -2.2504
H -1.2138 -1.0251 3.5989
C 0.2437 3.2648 -1.9541
C -1.4416 1.3484 -4.0414
H 1.3717 -1.0084 -3.1360
N 1.3851 0.3750 0.7796
C 1.9208 2.4258 -0.3928
H -0.8128 3.4886 -1.8148
H -2.6450 0.3765 0.0207
H -1.6526 2.4113 -4.1510
C -0.7613 -0.4459 1.5846
H 0.0320 -4.4106 2.5756
H 2.4817 -1.6679 1.7241
H -1.0892 0.5956 1.6899
H -1.7551 0.8480 -4.9569
H 2.9608 2.6595 -0.1640
H -0.1916 1.2062 -1.4372
N 1.8538 1.5330 -1.5573
H 1.7647 4.5085 -1.0001